Electron affinities of radicals (calculated, isolated molecules, 298.15 K, ±0.5 kcal/mol):

radical: anion, electron affinity (kcal/mol)
NCCCCC[CH]C(=O)O: NCCCCC[CH-]C(=O)O, 40.6
NCCCCCCC([O])=O: NCCCCCCC(=O)[O-], 81.5